# Enthalpies of isomers, calculated (gas phase, 298.15 K, machine-learned potential, ±1.4 kJ/mol)

## C7H12ClN

isomer,relative enthalpy (kJ/mol)
CC(C)(C)[C@H](C#N)CCl,0
NC[C@H]1CCC=C[C@H]1Cl,25
ClN1CC[C@H](C2CC2)C1,196
CN(C)CC=C=CCCl,211

## C9H13NO4

isomer,relative enthalpy (kJ/mol)
C=C[C@H](O/C=C\NC(C)=O)OC(C)=O,0
C=C[C@H](O/C=C/NC(C)=O)OC(C)=O,16